## Acidities, computed (gas phase, 298.15 K, from a machine-learned potential, ±0.4 kcal/mol)

### CN=CN

{"ion_formed": "CN=C[NH-]", "atom": "N", "deprotonation_enthalpy_kcal_per_mol": 366.5}

### C=CC(O)=CC(=O)COC

{"ion_formed": "C=CC([O-])=CC(=O)COC", "atom": "O", "deprotonation_enthalpy_kcal_per_mol": 340.0}
{"ion_formed": "C=CC(O)=CC(=O)[CH-]OC", "atom": "C", "deprotonation_enthalpy_kcal_per_mol": 351.9}

### NCC(=O)NO

{"ion_formed": "NCC(=O)[N-]O", "atom": "N", "deprotonation_enthalpy_kcal_per_mol": 342.4}
{"ion_formed": "NCC(=O)N[O-]", "atom": "O", "deprotonation_enthalpy_kcal_per_mol": 353.0}
{"ion_formed": "N[CH-]C(=O)NO", "atom": "C", "deprotonation_enthalpy_kcal_per_mol": 365.1}